Computed geometry and vibrations of CNc1ccc(C)c(CC[C@@H]2CCC[C@H](CN)[C@@H]2O)c1N, C17H29N3O (isolated molecules, Å, at the energy minimum):

Frequencies (harmonic, cm-1): 27, 39, 55, 72, 89, 100, 116, 136, 159, 177, 198, 200, 217, 242, 247, 263, 296, 304, 312, 327, 333, 339, 355, 376, 381, 399, 416, 457, 477, 485, 501, 534, 550, 566, 571, 606, 620, 659, 663, 703, 753, 779, 786, 817, 830, 850, 863, 874, 886, 911, 920, 937, 941, 949, 966, 972, 1004, 1010, 1037, 1058, 1063, 1071, 1091, 1100, 1103, 1105, 1140, 1143, 1158, 1166, 1170, 1188, 1193, 1210, 1220, 1240, 1256, 1261, 1274, 1294, 1305, 1311, 1318, 1323, 1343, 1359, 1368, 1374, 1381, 1385, 1391, 1395, 1403, 1410, 1417, 1419, 1449, 1466, 1466, 1483, 1486, 1490, 1496, 1497, 1501, 1503, 1506, 1509, 1519, 1530, 1544, 1627, 1654, 1658, 1667, 2980, 2989, 2995, 3003, 3012, 3022, 3028, 3030, 3033, 3041, 3066, 3069, 3073, 3077, 3078, 3091, 3093, 3099, 3110, 3123, 3139, 3178, 3212, 3488, 3503, 3529, 3570, 3611, 3710
Zero-point energy: 1185 kJ/mol
Entropy at 298.15 K (vibrations below 60 cm^-1 counted as 60): 619.5 J/(mol K)
Rotational constants (GHz): 0.415, 0.257, 0.218

50
CNc1ccc(C)c(CC[C@@H]2CCC[C@H](CN)[C@@H]2O)c1N
N -0.7641 -2.0785 -2.0001
C 3.4083 0.3983 0.1470
H -4.3630 1.4279 -2.8701
H 3.4131 1.2595 -0.5274
H 3.3435 -2.0877 -2.2596
H -3.9357 -0.8716 -0.1303
C 1.5717 -1.4308 -1.2255
C 0.3000 1.4050 2.2976
H 0.2005 -1.4357 3.1090
C 1.9828 0.2078 0.6693
H -0.8202 -2.7687 -1.2606
H 2.9630 -0.3834 -2.4727
H -5.0462 0.7029 -1.4187
N -1.0709 2.6513 0.0875
H -1.1734 -1.2336 -1.6205
H 0.6465 -1.0585 -3.1225
H 2.3660 1.8315 2.0049
H 1.0201 -2.7464 -2.8265
C 2.9864 -1.1950 -1.7411
H -0.8400 -0.5576 4.2211
C -2.5452 -0.9881 1.4971
H -2.9452 -1.9298 1.8488
H 1.9847 -0.6191 1.3923
H -2.3735 1.8407 -1.7888
C -0.8354 -1.1586 3.3111
H -1.8280 3.2145 -0.2798
C 3.9245 -0.8253 -0.5994
C -2.6210 0.8251 -0.0854
H 1.6022 -2.2514 -0.4957
H 0.0795 2.4169 2.6584
H 3.9996 -1.6689 0.0944
C 1.5362 1.4888 1.3813
C -1.5633 1.4338 0.6141
H 1.4063 2.2625 0.6222
H 0.5714 0.8360 3.1843
H 0.0764 -0.4760 -0.0568
C -3.1173 -0.3853 0.3791
H -3.8150 -0.1745 -2.3440
C -4.1342 0.8154 -2.0022
C 0.6302 -1.8384 -2.3619
H -1.3901 -2.0725 3.5135
H 4.9307 -0.6352 -0.9767
H -0.5539 3.1865 0.7689
C -0.9434 0.8011 1.6913
N -3.1283 1.4991 -1.2087
H 0.3256 1.5258 -1.0407
H 4.0689 0.6413 0.9823
O 0.8779 0.8369 -1.4319
C -1.4548 -0.4274 2.1495
C 1.0463 -0.2107 -0.4774